## Conformers of N[C@@H]1CC[C@@H](Cc2ccccc2)C1=O (calculated, isolated molecules, atoms numbered as in the SMILES, hydrogens last, from a machine-learned potential, ±0.4 kJ/mol)

{"conformer": "1", "shape": "H15-N1-C2-C3 152°; C4-C5-C6-C7 56°; C5-C6-C7-C8 82°", "energy_above_the_lowest_kj_per_mol": 0.0}
{"conformer": "2", "shape": "H15-N1-C2-C3 174°; C4-C5-C6-C7 56°; C5-C6-C7-C8 -97°", "energy_above_the_lowest_kj_per_mol": 1.0}
{"conformer": "3", "shape": "H15-N1-C2-C3 154°; C4-C5-C6-C7 -65°; C5-C6-C7-C8 101°", "energy_above_the_lowest_kj_per_mol": 2.9}
{"conformer": "4", "shape": "H15-N1-C2-C3 57°; C4-C5-C6-C7 -65°; C5-C6-C7-C8 100°", "energy_above_the_lowest_kj_per_mol": 3.6}
{"conformer": "5", "shape": "H15-N1-C2-C3 -65°; C4-C5-C6-C7 53°; C5-C6-C7-C8 83°", "energy_above_the_lowest_kj_per_mol": 7.1}